Calculated positions (Å) and forces (kcal/mol/Å, ±0.2), one bond to hydrogen stretched or pressed. Atoms in the order of the SMILES, hydrogens last

| molecule | bond | relaxed length (Å) | length (Å) | force on H, away from its neighbour (kcal/mol/Å) | energy above the relaxed shape (kcal/mol) |
| --- | --- | --- | --- | --- | --- |
| CC#C/C=C\C=C\COC | C8–H19 | 1.090 | 1.199 | -60.6 | 3.7 |
| CS[C@H]1[C@H]2CCC[C@H]21 | C4–H13 | 1.081 | 1.404 | -106.7 | 23.5 |
| CC(=O)Cc1cc[nH]n1 | C1–H12 | 1.092 | 1.201 | -60.9 | 3.7 |

**CC#C/C=C\C=C\COC**

22
positions, forces
C 3.690 1.705 -1.505 0.4 -0.3 0.1
C 2.838 0.521 -1.511 -0.2 -0.3 0.0
C 2.131 -0.460 -1.518 0.1 0.1 0.1
C 1.323 -1.632 -1.543 0.1 -0.1 -0.4
C 0.064 -1.694 -1.064 0.0 -0.2 0.3
C -0.634 -0.583 -0.453 -0.6 0.3 0.2
C -1.883 -0.670 0.026 -2.4 0.5 -0.4
C -2.615 0.472 0.654 -46.3 9.0 -25.3
O -3.024 0.192 1.982 -1.4 0.3 -3.9
C -1.932 0.127 2.874 0.2 -0.4 0.2
H 3.883 2.043 -2.521 0.1 0.1 -0.1
H 4.647 1.488 -1.032 -0.2 0.1 -0.1
H 3.217 2.518 -0.959 -0.2 0.4 0.2
H 1.765 -2.517 -1.981 -0.1 0.1 0.1
H -0.466 -2.636 -1.134 0.1 0.2 0.0
H -0.101 0.360 -0.391 0.2 0.2 -0.1
H -2.415 -1.615 -0.022 0.1 0.0 0.1
H -1.990 1.372 0.631 -1.6 0.8 -0.8
H -3.628 0.701 0.054 51.3 -11.4 30.2
H -1.230 -0.663 2.597 0.1 0.0 0.1
H -1.394 1.079 2.902 0.3 0.4 0.0
H -2.340 -0.084 3.858 0.1 0.3 -0.4

**CS[C@H]1[C@H]2CCC[C@H]21**

20
positions, forces
C 0.447 1.054 2.643 -0.3 -1.1 0.6
S -0.577 1.394 1.200 -0.5 1.3 -0.4
C -0.958 -0.281 0.752 -5.1 -2.2 -1.1
C -1.265 -0.699 -0.662 -73.5 -55.6 -7.9
C -0.859 0.191 -1.818 -5.2 -1.5 -3.4
C 0.648 0.466 -1.651 0.3 -0.7 1.0
C 1.186 -0.619 -0.695 0.2 -0.3 -0.2
C -0.015 -1.204 0.016 -1.5 -3.3 -1.2
H 1.328 0.481 2.362 0.2 0.0 -0.1
H -0.120 0.509 3.396 0.2 0.4 -0.3
H 0.756 2.011 3.055 0.0 0.2 -0.1
H -1.573 -0.777 1.494 0.9 0.1 0.0
H -2.386 -1.528 -0.830 85.1 63.2 11.9
H -1.051 -0.352 -2.745 0.3 0.4 0.4
H -1.436 1.116 -1.859 0.0 -0.6 0.4
H 0.802 1.449 -1.217 -0.2 -0.2 0.0
H 1.165 0.441 -2.610 -0.7 -0.1 0.2
H 1.678 -1.417 -1.251 0.0 -0.2 -0.2
H 1.921 -0.207 -0.001 -0.3 0.1 0.0
H 0.047 -2.219 0.383 0.2 0.2 0.4

**CC(=O)Cc1cc[nH]n1**

17
positions, forces
C -2.044 -1.263 0.153 -17.3 -14.8 49.2
C -1.841 0.227 0.139 -0.9 -0.5 2.6
O -2.539 0.973 -0.511 -0.1 -0.3 -0.3
C -0.687 0.757 0.974 0.7 0.3 -0.2
C 0.612 0.462 0.294 -0.9 0.4 0.4
C 1.124 1.041 -0.887 0.6 -0.4 -0.1
C 2.317 0.392 -1.104 0.2 0.5 -0.8
N 2.453 -0.500 -0.100 1.0 -0.7 0.2
N 1.426 -0.479 0.767 0.0 -0.3 0.1
H -2.766 -1.550 -0.604 -1.4 -0.7 1.4
H -1.094 -1.775 -0.003 -1.1 -0.5 2.3
H -2.445 -1.591 1.237 20.4 16.8 -54.9
H -0.825 1.829 1.094 0.0 -0.1 -0.1
H -0.679 0.274 1.951 -0.1 -0.1 -0.1
H 0.680 1.814 -1.487 -0.2 0.2 -0.1
H 3.061 0.495 -1.875 -0.4 0.0 0.5
H 3.214 -1.133 0.063 -0.5 0.4 -0.1